Calculated positions (Å), a molecule relaxed and distorted. Atoms in the order of the SMILES, hydrogens last

**C[S@@](=O)CC(=O)SCCl**

Relaxed:
atom x y z
C1 -0.791 1.909 0.629
S2 0.229 1.202 1.928
O3 -0.568 0.143 2.579
C4 1.472 0.381 0.852
C5 0.873 -0.297 -0.345
O6 0.867 0.203 -1.445
S7 0.111 -1.854 0.029
C8 -0.574 -2.189 -1.587
Cl9 -2.152 -1.405 -1.848
H10 -0.176 2.520 -0.028
H11 -1.533 2.523 1.134
H12 -1.280 1.111 0.075
H13 1.964 -0.319 1.526
H14 2.169 1.148 0.518
H15 0.105 -1.815 -2.345
H16 -0.718 -3.260 -1.671

167.2 kJ/mol higher:
atom x y z
C1 -0.791 1.909 0.629
S2 0.229 1.202 1.928
O3 -0.568 0.143 2.579
C4 1.472 0.381 0.852
C5 0.873 -0.297 -0.345
O6 0.867 0.203 -1.445
S7 0.111 -1.854 0.029
C8 -0.531 -1.868 -1.561
Cl9 -2.152 -1.405 -1.848
H10 -0.176 2.520 -0.028
H11 -1.533 2.523 1.134
H12 -1.280 1.111 0.075
H13 1.964 -0.319 1.526
H14 2.169 1.148 0.518
H15 0.105 -1.815 -2.345
H16 -0.718 -3.260 -1.671